Calculated heats of reaction (isolated molecules, 298.15 K, machine-learned potential, ±3 kJ/mol):

reaction: type | reaction enthalpy (kJ/mol)
CC(=O)NCNC(=O)NCC=O + hydrogen cyanide, C#N -> CC(=O)NCNC(=O)NCC(O)C#N: addition of hydrogen cyanide to the carbonyl group | -73.5
CC(=O)NCNC(=O)NCC=O + methylamine, CN -> CN=CCNC(=O)NCNC(C)=O + water, O: imine formation with methylamine | -24.8
CC(=O)NCNC(=O)NCC=O + hydrogen peroxide, OO -> CC(=O)NCNC(=O)NCC(=O)O + water, O: oxidation of the C(=O)-H group with hydrogen peroxide | -365.8
CC(=O)NCNC(=O)NCC=O + water, O -> CC(=O)NCNC(=O)NCC(O)O: hydration of the carbonyl group | -21.1
CC(=O)NCNC(=O)NCC=O + water, O -> CC(=O)NCNC(=O)O + NCC=O: hydrolysis of the C(=O)-N bond | 20.2
CC(=O)NCNC(=O)NCC=O + hydroxylamine, NO -> CC(=O)NCNC(=O)NCC=NO + water, O: oxime formation | -59.1
CC(=O)NCNC(=O)NCC=O + chlorine, ClCl -> CC(=O)NCNC(=O)NC(Cl)C=O + hydrogen chloride, Cl: chlorination of a saturated carbon | -122.5